Computed tautomeric equilibria (isolated molecules, 298.15 K, ±0.8 kcal/mol)

tautomer A                           tautomer B                           ΔH (A to B) (kcal/mol)  ΔG (A to B) (kcal/mol)  B at equilibrium (%)
CCC(=O)c1ccccc1C(=O)Nc1ccccc1        CC=C(O)c1ccccc1C(=O)Nc1ccccc1        8.7                     9.0                     <1
CCC(=O)c1ccccc1C(=O)Nc1ccccc1        CC=C(O)c1ccccc1C(O)=Nc1ccccc1        19.7                    19.9                    <1
CCC(=O)c1ccccc1C(=O)Nc1ccccc1        CCC(=O)c1ccccc1C(O)=Nc1ccccc1        11.2                    11.4                    <1
CCC(=O)c1cncnc1C(=O)c1nn[nH]n1       CC=C(O)c1cncnc1C(=O)c1nn[nH]n1       8.8                     9.0                     <1
CCC(=O)c1cncnc1C(=O)c1nn[nH]n1       CCC(=O)c1cncnc1C(=O)c1nnn[nH]1       -2.1                    -2.2                    98
CCC(=O)c1cncnc1C(=O)c1nn[nH]n1       CC=C(O)c1cncnc1C(O)=C1N=NN=N1        28.5                    28.8                    <1
CCC(=O)c1noc(C(=O)c2ncnc3cnncc23)n1  CC=C(O)c1noc(C(=O)c2ncnc3cnncc23)n1  3.9                     4.2                     <1